Electron affinities of radicals, calculated (isolated molecules, 298.15 K, from a machine-learned potential, ±0.5 kcal/mol)

| radical | anion | electron affinity (kcal/mol) |
| --- | --- | --- |
| COC(=O)[CH]C(C(C)=O)C(=O)O | COC(=O)[CH-]C(C(C)=O)C(=O)O | 66.0 |
| COC(=O)C[C](C(C)=O)C(=O)O | COC(=O)C[C-](C(C)=O)C(=O)O | 75.7 |
| COC(=O)CC(C(C)=O)C([O])=O | COC(=O)CC(C(C)=O)C(=O)[O-] | 92.3 |
| CC(C)c1ccnc(C([NH])=O)n1 | CC(C)c1ccnc(C([NH-])=O)n1 | 66.1 |
| [NH]C(Cc1ccccc1)C(=O)OC[N+](=O)[O-] | [NH-]C(Cc1ccccc1)C(=O)OC[N+](=O)[O-] | 44.6 |
| N[C](Cc1ccccc1)C(=O)OC[N+](=O)[O-] | N[C-](Cc1ccccc1)C(=O)OC[N+](=O)[O-] | 39.3 |
| [CH2]C(=O)CCC#N | [CH2-]C(=O)CCC#N | 54.2 |
| CC(=O)[CH]CC#N | CC(=O)[CH-]CC#N | 54.1 |
| CC(=O)C[CH]C#N | CC(=O)C[CH-]C#N | 40.3 |
| O=C([CH]O)CO[N+](=O)[O-] | O=C([CH-]O)CO[N+](=O)[O-] | 46.5 |
| [O]CC(=O)CO[N+](=O)[O-] | O=C(C[O-])CO[N+](=O)[O-] | 66.9 |
| [NH]S(=O)(=O)C1(C=O)CCC1 | [NH-]S(=O)(=O)C1(C=O)CCC1 | 83.9 |